Enthalpies of isomers (computed, gas phase, 298.15 K)

C10H15NO (±0.01 eV):

isomer: enthalpy above the lowest of these (eV)
COC[C@@H]1CCC=C[C@H]1CC#N: 0.000
COC[C@@H]1CCC=C[C@@H]1CC#N: 0.020

C9H12O (±0.02 eV):

COCc1cccc(C)c1: 0.000
C#CCC(=O)CC1CCC1: 2.142
CC#C/C=C\C=C\COC: 2.608